# Vibrations of c1ncc2c(n1)CS[C@@H](/N=N/[C@H]1CCS1)CCC2, C12H16N4S2 (calculated, gas phase, harmonic)

Harmonic vibrations (cm^-1): 18, 22, 54, 57, 81, 97, 109, 149, 170, 228, 241, 261, 302, 306, 359, 375, 397, 434, 454, 475, 514, 528, 537, 596, 604, 639, 704, 715, 719, 746, 770, 786, 821, 850, 879, 895, 908, 915, 948, 966, 984, 1005, 1008, 1021, 1048, 1075, 1098, 1112, 1140, 1148, 1171, 1190, 1198, 1203, 1224, 1230, 1243, 1258, 1264, 1286, 1295, 1298, 1311, 1322, 1340, 1353, 1375, 1394, 1404, 1434, 1445, 1472, 1483, 1490, 1500, 1501, 1506, 1578, 1594, 1618, 3028, 3039, 3047, 3051, 3060, 3071, 3072, 3081, 3086, 3088, 3112, 3129, 3136, 3150, 3150, 3191
Zero-point energy: 722 kJ/mol
Entropy at 298.15 K (vibrations below 60 cm^-1 counted as 60): 549.9 J/(mol K)
Rotational constants (GHz): 0.944, 0.144, 0.137